Computed reaction energies (gas phase, 298.15 K, machine-learned potential, ±3 kJ/mol)

reaction                                                                           heat of reaction (kJ/mol)  ΔG (kJ/mol)
O=S(=O)(CS)NCCO = O=CCNS(=O)(=O)CS + [H][H]                                        78                         41
O=S(=O)(CS)NCCO + ClCl = O=S(=O)(CS)NCC(O)Cl + Cl                                  -145                       -140
CSCC(=O)Nc1cccc(C=O)c1 + C = CCSC + O=CNc1cccc(C=O)c1                              44                         33
CSCC(=O)Nc1cccc(C=O)c1 + O[N+](=O)[O-] = CSCC(=O)Nc1ccc([N+](=O)[O-])c(C=O)c1 + O  -105                       -99